Computed bond dissociation enthalpies (gas phase, 298.15 K, ±2 kJ/mol)

O=S(=O)(c1ccccc1)c1cccs1

{"bond": "C-H", "radicals_formed": "O=S(=O)(c1ccccc1)c1cc[c]s1 + [H]", "bond_dissociation_enthalpy_kj_per_mol": 491.5}
{"bond": "C-H", "radicals_formed": "O=S(=O)(c1ccccc1)c1[c]ccs1 + [H]", "bond_dissociation_enthalpy_kj_per_mol": 490.7}
{"bond": "C-H", "radicals_formed": "O=S(=O)(c1ccccc1)c1c[c]cs1 + [H]", "bond_dissociation_enthalpy_kj_per_mol": 484.9}
{"bond": "C-H", "radicals_formed": "O=S(=O)(c1[c]cccc1)c1cccs1 + [H]", "bond_dissociation_enthalpy_kj_per_mol": 479.1}
{"bond": "C-H", "radicals_formed": "O=S(=O)(c1c[c]ccc1)c1cccs1 + [H]", "bond_dissociation_enthalpy_kj_per_mol": 473.5}
{"bond": "C-H", "radicals_formed": "O=S(=O)(c1cc[c]cc1)c1cccs1 + [H]", "bond_dissociation_enthalpy_kj_per_mol": 472.8}
{"bond": "C-S", "radicals_formed": "O=[S](=O)c1ccccc1 + [c]1cccs1", "bond_dissociation_enthalpy_kj_per_mol": 358.8}
{"bond": "C-S", "radicals_formed": "O=[S](=O)c1cccs1 + [c]1ccccc1", "bond_dissociation_enthalpy_kj_per_mol": 348.2}

C=CC(COC)SC=CC(=O)OC

{"bond": "C-H", "radicals_formed": "C=CC(COC)SC=[C]C(=O)OC + [H]", "bond_dissociation_enthalpy_kj_per_mol": 475.2}
{"bond": "C-H", "radicals_formed": "[CH]=CC(COC)SC=CC(=O)OC + [H]", "bond_dissociation_enthalpy_kj_per_mol": 466.0}
{"bond": "C-H", "radicals_formed": "C=[C]C(COC)SC=CC(=O)OC + [H]", "bond_dissociation_enthalpy_kj_per_mol": 459.7}
{"bond": "C-C", "radicals_formed": "[CH]=CSC(C=C)COC + CO[C]=O", "bond_dissociation_enthalpy_kj_per_mol": 449.9}
{"bond": "C-H", "radicals_formed": "C=CC(COC)S[C]=CC(=O)OC + [H]", "bond_dissociation_enthalpy_kj_per_mol": 446.2}
{"bond": "C-O", "radicals_formed": "C=CC(COC)SC=C[C]=O + C[O]", "bond_dissociation_enthalpy_kj_per_mol": 415.1}
{"bond": "C-H", "radicals_formed": "[CH2]OC(=O)C=CSC(C=C)COC + [H]", "bond_dissociation_enthalpy_kj_per_mol": 413.9}
{"bond": "C-H", "radicals_formed": "[CH2]OCC(C=C)SC=CC(=O)OC + [H]", "bond_dissociation_enthalpy_kj_per_mol": 405.4}
{"bond": "C-H", "radicals_formed": "C=CC([CH]OC)SC=CC(=O)OC + [H]", "bond_dissociation_enthalpy_kj_per_mol": 397.7}
{"bond": "C-C", "radicals_formed": "[CH]=C + COC[CH]SC=CC(=O)OC", "bond_dissociation_enthalpy_kj_per_mol": 395.7}
{"bond": "C-S", "radicals_formed": "C=CC([S])COC + [CH]=CC(=O)OC", "bond_dissociation_enthalpy_kj_per_mol": 375.0}
{"bond": "C-O", "radicals_formed": "C=CC(COC)SC=CC([O])=O + [CH3]", "bond_dissociation_enthalpy_kj_per_mol": 364.9}
{"bond": "C-O", "radicals_formed": "[CH2]C(C=C)SC=CC(=O)OC + C[O]", "bond_dissociation_enthalpy_kj_per_mol": 355.4}
{"bond": "C-O", "radicals_formed": "C=CC(C[O])SC=CC(=O)OC + [CH3]", "bond_dissociation_enthalpy_kj_per_mol": 351.4}
{"bond": "C-H", "radicals_formed": "C=C[C](COC)SC=CC(=O)OC + [H]", "bond_dissociation_enthalpy_kj_per_mol": 346.5}
{"bond": "C-C", "radicals_formed": "C=C[CH]SC=CC(=O)OC + [CH2]OC", "bond_dissociation_enthalpy_kj_per_mol": 286.9}
{"bond": "C-S", "radicals_formed": "C=C[CH]COC + COC(=O)C=C[S]", "bond_dissociation_enthalpy_kj_per_mol": 238.0}

CC(=O)CC(O)C[N+](=O)[O-]

{"bond": "O-H", "radicals_formed": "CC(=O)CC([O])C[N+](=O)[O-] + [H]", "bond_dissociation_enthalpy_kj_per_mol": 454.1}
{"bond": "C-H", "radicals_formed": "CC(=O)CC(O)[CH][N+](=O)[O-] + [H]", "bond_dissociation_enthalpy_kj_per_mol": 408.5}
{"bond": "C-O", "radicals_formed": "CC(=O)C[CH]C[N+](=O)[O-] + [OH]", "bond_dissociation_enthalpy_kj_per_mol": 403.9}
{"bond": "C-H", "radicals_formed": "[CH2]C(=O)CC(O)C[N+](=O)[O-] + [H]", "bond_dissociation_enthalpy_kj_per_mol": 403.2}
{"bond": "C-H", "radicals_formed": "CC(=O)[CH]C(O)C[N+](=O)[O-] + [H]", "bond_dissociation_enthalpy_kj_per_mol": 393.5}
{"bond": "C-H", "radicals_formed": "CC(=O)C[C](O)C[N+](=O)[O-] + [H]", "bond_dissociation_enthalpy_kj_per_mol": 383.9}
{"bond": "C-C", "radicals_formed": "CC(=O)C[CH]O + [CH2][N+](=O)[O-]", "bond_dissociation_enthalpy_kj_per_mol": 362.2}
{"bond": "C-C", "radicals_formed": "[CH3] + O=[C]CC(O)C[N+](=O)[O-]", "bond_dissociation_enthalpy_kj_per_mol": 361.6}
{"bond": "C-C", "radicals_formed": "C[C]=O + [CH2]C(O)C[N+](=O)[O-]", "bond_dissociation_enthalpy_kj_per_mol": 357.2}
{"bond": "C-C", "radicals_formed": "[CH2]C(C)=O + O=[N+]([O-])C[CH]O", "bond_dissociation_enthalpy_kj_per_mol": 339.5}
{"bond": "C-N", "radicals_formed": "[CH2]C(O)CC(C)=O + O=[N+][O-]", "bond_dissociation_enthalpy_kj_per_mol": 259.0}

COC(=O)C=Cc1ccncc1

{"bond": "C-C", "radicals_formed": "[CH]=CC(=O)OC + [c]1ccncc1", "bond_dissociation_enthalpy_kj_per_mol": 492.4}
{"bond": "C-H", "radicals_formed": "COC(=O)C=Cc1[c]cncc1 + [H]", "bond_dissociation_enthalpy_kj_per_mol": 472.2}
{"bond": "C-H", "radicals_formed": "COC(=O)[C]=Cc1ccncc1 + [H]", "bond_dissociation_enthalpy_kj_per_mol": 470.3}
{"bond": "C-H", "radicals_formed": "COC(=O)C=Cc1c[c]ncc1 + [H]", "bond_dissociation_enthalpy_kj_per_mol": 450.0}
{"bond": "C-C", "radicals_formed": "CO[C]=O + [CH]=Cc1ccncc1", "bond_dissociation_enthalpy_kj_per_mol": 443.7}
{"bond": "C-H", "radicals_formed": "COC(=O)C=[C]c1ccncc1 + [H]", "bond_dissociation_enthalpy_kj_per_mol": 443.3}
{"bond": "C-O", "radicals_formed": "C[O] + O=[C]C=Cc1ccncc1", "bond_dissociation_enthalpy_kj_per_mol": 419.4}
{"bond": "C-H", "radicals_formed": "[CH2]OC(=O)C=Cc1ccncc1 + [H]", "bond_dissociation_enthalpy_kj_per_mol": 414.3}
{"bond": "C-O", "radicals_formed": "[CH3] + [O]C(=O)C=Cc1ccncc1", "bond_dissociation_enthalpy_kj_per_mol": 370.0}

C=CCC(CC=C)=NO

{"bond": "C-H", "radicals_formed": "[CH]=CCC(CC=C)=NO + [H]", "bond_dissociation_enthalpy_kj_per_mol": 465.2}
{"bond": "C-H", "radicals_formed": "C=[C]CC(CC=C)=NO + [H]", "bond_dissociation_enthalpy_kj_per_mol": 453.1}
{"bond": "C-C", "radicals_formed": "[CH]=C + [CH2]C(CC=C)=NO", "bond_dissociation_enthalpy_kj_per_mol": 368.5}
{"bond": "O-H", "radicals_formed": "C=CCC(CC=C)=N[O] + [H]", "bond_dissociation_enthalpy_kj_per_mol": 355.9}
{"bond": "C-C", "radicals_formed": "[CH2]C=C + C=CC[C]=NO", "bond_dissociation_enthalpy_kj_per_mol": 346.0}
{"bond": "C-H", "radicals_formed": "C=C[CH]C(CC=C)=NO + [H]", "bond_dissociation_enthalpy_kj_per_mol": 333.0}
{"bond": "N-O", "radicals_formed": "C=CCC(=[N])CC=C + [OH]", "bond_dissociation_enthalpy_kj_per_mol": 258.3}

C#CCC(C)(C)C(C)(C)C

{"bond": "C-H", "radicals_formed": "[C]#CCC(C)(C)C(C)(C)C + [H]", "bond_dissociation_enthalpy_kj_per_mol": 557.0}
{"bond": "C-C", "radicals_formed": "[C]#C + [CH2]C(C)(C)C(C)(C)C", "bond_dissociation_enthalpy_kj_per_mol": 523.5}
{"bond": "C-H", "radicals_formed": "C#CCC([CH2])(C)C(C)(C)C + [H]", "bond_dissociation_enthalpy_kj_per_mol": 425.7}
{"bond": "C-H", "radicals_formed": "C#CCC(C)(C)C([CH2])(C)C + [H]", "bond_dissociation_enthalpy_kj_per_mol": 425.1}
{"bond": "C-H", "radicals_formed": "C#C[CH]C(C)(C)C(C)(C)C + [H]", "bond_dissociation_enthalpy_kj_per_mol": 369.5}
{"bond": "C-C", "radicals_formed": "C#CC[C](C)C(C)(C)C + [CH3]", "bond_dissociation_enthalpy_kj_per_mol": 355.8}
{"bond": "C-C", "radicals_formed": "C#CCC(C)(C)[C](C)C + [CH3]", "bond_dissociation_enthalpy_kj_per_mol": 352.0}
{"bond": "C-C", "radicals_formed": "C#CC[C](C)C + C[C](C)C", "bond_dissociation_enthalpy_kj_per_mol": 332.7}
{"bond": "C-C", "radicals_formed": "C#C[CH2] + C[C](C)C(C)(C)C", "bond_dissociation_enthalpy_kj_per_mol": 308.7}